Calculated positions (Å) and forces (meV/Å, ±9), distorted molecules. Atoms in the order of the SMILES, hydrogens last

## CC[C@@H]1C(=O)N[C@@H]1S(C)(=O)=O

Energy above the relaxed shape: 5017 meV

Positions:
C1 1.177 -0.507 -2.579
C2 0.666 0.042 -1.292
C3 0.806 -0.919 0.028
C4 -0.282 -1.883 0.172
O5 -0.523 -2.767 -0.409
N6 -0.704 -1.426 1.322
C7 0.362 -0.215 1.300
S8 -0.438 1.383 1.648
C9 -1.610 1.540 0.711
O10 0.568 2.399 1.302
O11 -0.857 1.357 2.939
H12 2.306 -0.754 -2.323
H13 1.000 0.025 -3.472
H14 0.705 -1.559 -2.541
H15 -0.426 0.317 -1.539
H16 1.139 0.983 -1.095
H17 1.766 -1.135 0.058
H18 -1.118 -1.608 2.307
H19 1.018 -0.256 2.105
H20 -2.251 0.626 0.581
H21 -2.445 2.361 1.034
H22 -1.320 1.796 -0.466

Forces:
C1 2303 -4651 2860
C2 -2316 736 494
C3 -3217 6320 -3609
C4 4687 7161 5047
O5 -4037 -12020 -8226
N6 -657 4975 7323
C7 -3512 -1957 -248
S8 11570 1307 -628
C9 -10812 2287 -9759
O10 -1055 -1415 348
O11 -2066 -870 5975
H12 -1843 657 -1368
H13 -77 584 -729
H14 667 1380 -1128
H15 1232 -582 995
H16 299 555 539
H17 4340 -1947 218
H18 376 -587 -2922
H19 1320 -261 1430
H20 774 524 499
H21 2483 -1718 -454
H22 -461 -479 3343

## CC[C@H]1C=C[C@H](Cl)C=C1

Energy above the relaxed shape: 497 meV

Positions:
C1 1.697 -0.090 -1.342
C2 1.505 -1.182 -0.361
C3 0.216 -0.903 0.494
C4 0.398 0.326 1.353
C5 -0.473 1.332 1.266
C6 -1.681 1.357 0.448
Cl7 -3.182 1.558 1.490
C8 -1.881 0.103 -0.410
C9 -1.027 -0.886 -0.387
H10 1.894 0.861 -0.896
H11 2.608 -0.309 -1.929
H12 0.918 0.008 -2.059
H13 1.338 -2.173 -0.908
H14 2.302 -1.314 0.317
H15 0.139 -1.736 1.187
H16 1.196 0.375 1.964
H17 -0.322 2.165 1.952
H18 -1.720 2.260 -0.172
H19 -2.732 0.050 -0.992
H20 -1.217 -1.767 -0.944

Forces:
C1 2249 -181 -1052
C2 -2713 -1370 -421
C3 499 -239 -301
C4 -3314 -603 -3139
C5 737 458 1582
C6 -966 -566 -1399
Cl7 337 -64 -40
C8 862 1923 1604
C9 1658 -332 1405
H10 -139 634 460
H11 -297 121 85
H12 -868 25 -350
H13 303 1203 733
H14 1119 -50 573
H15 -183 -370 102
H16 2562 152 1980
H17 -150 78 -309
H18 20 -233 117
H19 -1669 81 -1079
H20 -49 -666 -553

## C#C/C=C/[C@@H](C=O)c1ccncc1

Energy above the relaxed shape: 11388 meV

Positions:
C1 -0.850 4.614 -0.026
C2 -0.562 3.408 0.061
C3 -0.445 1.841 0.106
C4 -0.485 1.192 -1.162
C5 -0.259 -0.243 -1.286
C6 0.474 -0.880 -2.487
O7 1.159 0.014 -3.001
C8 -0.140 -0.930 0.118
C9 1.353 -0.786 0.355
C10 1.758 -1.488 1.667
N11 0.852 -2.141 2.313
C12 -0.601 -2.396 1.646
C13 -0.853 -1.655 0.865
H14 -0.710 5.537 0.023
H15 -0.414 1.563 1.017
H16 -0.602 1.766 -2.120
H17 -1.349 -0.590 -1.635
H18 0.663 -1.734 -2.564
H19 2.041 -0.305 -0.093
H20 2.629 -1.393 2.066
H21 -1.290 -2.786 2.484
H22 -1.873 -2.077 0.415

Forces:
C1 353 -9883 123
C2 -1035 -795 -386
C3 -924 5307 -9808
C4 1320 2461 2169
C5 -6319 -4166 435
C6 102 17454 4102
O7 -258 -1708 -1715
C8 12387 6832 -7558
C9 -7704 -5989 7291
C10 -7372 944 -5257
N11 -2443 -2280 56
C12 9821 -14217 24112
C13 -14200 8970 -16859
H14 676 7402 219
H15 530 -2923 5822
H16 185 -377 1377
H17 1091 421 610
H18 1944 -13405 -1672
H19 4161 3629 -3880
H20 5444 603 2372
H21 1382 -328 -1920
H22 858 2050 366